**Bond dissociation enthalpies (computed, isolated molecules, 298.15 K, from a machine-learned potential, ±1.9 kJ/mol)**

**COC(C)CCC=O**

bond: radicals formed; bond dissociation enthalpy (kJ/mol)
- C-H: [CH2]C(CCC=O)OC + [H]; 427
- C-H: COC(C)[CH]CC=O + [H]; 421
- C-H: CO[C](C)CCC=O + [H]; 400
- C-H: [CH2]OC(C)CCC=O + [H]; 399
- C-H: COC(C)C[CH]C=O + [H]; 381
- C-H: COC(C)CC[C]=O + [H]; 374
- C-O: C[O] + C[CH]CCC=O; 364
- C-C: CO[CH]CCC=O + [CH3]; 363
- C-C: C[CH]OC + [CH2]CC=O; 361
- C-C: [CH2]C(C)OC + [CH2]C=O; 355
- C-C: [CH2]CC(C)OC + [CH]=O; 354
- C-O: [CH3] + CC([O])CCC=O; 348

**COC(C)CCCO**

- O-H: COC(C)CCC[O] + [H]; 443
- C-H: [CH2]C(CCCO)OC + [H]; 426
- C-H: COC(C)C[CH]CO + [H]; 412
- C-H: COC(C)[CH]CCO + [H]; 411
- C-H: [CH2]OC(C)CCCO + [H]; 405
- C-O: [CH2]CCC(C)OC + [OH]; 400
- C-H: CO[C](C)CCCO + [H]; 396
- C-H: COC(C)CC[CH]O + [H]; 395
- C-C: [CH2]C(C)OC + [CH2]CO; 385
- C-C: [CH2]CC(C)OC + [CH2]O; 367
- C-O: C[O] + C[CH]CCCO; 367
- C-C: C[CH]OC + [CH2]CCO; 364
- C-C: CO[CH]CCCO + [CH3]; 361
- C-O: [CH3] + CC([O])CCCO; 351

**COC(C)CCCl**

- C-H: [CH2]C(CCCl)OC + [H]; 427
- C-H: COC(C)[CH]CCl + [H]; 417
- C-H: COC(C)C[CH]Cl + [H]; 411
- C-H: CO[C](C)CCCl + [H]; 401
- C-H: [CH2]OC(C)CCCl + [H]; 400
- C-C: [CH2]C(C)OC + [CH2]Cl; 380
- C-O: C[O] + C[CH]CCCl; 366
- C-C: CO[CH]CCCl + [CH3]; 363
- C-C: C[CH]OC + [CH2]CCl; 361
- C-Cl: [CH2]CC(C)OC + [Cl]; 360
- C-O: [CH3] + CC([O])CCCl; 351